Heats of reaction (computed, gas phase, 298.15 K, machine-learned potential, ±0.03 eV):

| reaction | type | heat of reaction (eV) | Gibbs energy of reaction (eV) |
| --- | --- | --- | --- |
| COOCN(C)C + [H][H] ⇌ CN(C)CO + CO | reduction of the peroxide with hydrogen | -2.917 | -3.057 |
| COOCN(C)C + ClCl ⇌ CN(C)COOCCl + Cl | chlorination of a saturated carbon | -1.386 | -1.341 |
| COOCN(C)C + ClCl ⇌ COOCN(C)CCl + Cl | chlorination of a saturated carbon | -1.439 | -1.407 |
| COOCNC(C)=O + C ⇌ CC + COOCNC=O | exchange of groups with methane | 0.373 | 0.383 |
| COOCNC(C)=O + ClCl ⇌ CC(=O)NCOOCCl + Cl | chlorination of a saturated carbon | -1.390 | -1.335 |
| COOCNC(C)=O + ClCl ⇌ COOC(Cl)NC(C)=O + Cl | chlorination of a saturated carbon | -1.278 | -1.249 |
| COOCNC(C)=O + O ⇌ CC(=O)O + COOCN | hydrolysis of the C(=O)-N bond | 0.106 | 0.064 |
| COOCNC(C)=O + [H][H] ⇌ CC(=O)NCO + CO | reduction of the peroxide with hydrogen | -3.007 | -3.136 |
| COOCP(C)C + [H][H] ⇌ CO + CP(C)CO | reduction of the peroxide with hydrogen | -2.884 | -3.020 |
| COOCP(C)C + ClCl ⇌ CP(C)COOCCl + Cl | chlorination of a saturated carbon | -1.392 | -1.339 |
| COOCP(C)C + ClCl ⇌ COOC(Cl)P(C)C + Cl | chlorination of a saturated carbon | -1.398 | -1.354 |
| COOCS(C)(=O)=O + ClCl ⇌ COOC(Cl)S(C)(=O)=O + Cl | chlorination of a saturated carbon | -1.181 | -1.138 |
| COOCS(C)(=O)=O + ClCl ⇌ COOCS(=O)(=O)CCl + Cl | chlorination of a saturated carbon | -0.964 | -0.949 |
| COOCS(C)(=O)=O + [H][H] ⇌ CO + CS(=O)(=O)CO | reduction of the peroxide with hydrogen | -3.066 | -3.221 |
| COOC[Si](C)(C)C + ClCl ⇌ C[Si](C)(C)COOCCl + Cl | chlorination of a saturated carbon | -1.403 | -1.340 |
| COOC[Si](C)(C)C + ClCl ⇌ COOC(Cl)[Si](C)(C)C + Cl | chlorination of a saturated carbon | -1.485 | -1.430 |
| COOC[Si](C)(C)C + [H][H] ⇌ CO + C[Si](C)(C)CO | reduction of the peroxide with hydrogen | -2.838 | -2.978 |
| COOCc1ccc(C#N)cc1 + [H][H] ⇌ CO + N#Cc1ccc(CO)cc1 | reduction of the peroxide with hydrogen | -2.890 | -3.067 |
| COOCc1ccc(C#N)cc1 + C ⇌ COOC + Cc1ccc(C#N)cc1 | exchange of groups with methane | 0.188 | 0.063 |
| COOCc1ccc(C#N)cc1 + C ⇌ C#N + COOCc1ccc(C)cc1 | exchange of groups with methane | 0.378 | 0.331 |
| COOCc1ccc(C#N)cc1 + O ⇌ COOCc1ccc(C(N)=O)cc1 | addition of water to the C≡N bond | -0.760 | -0.262 |
| COOCc1ccc(C#N)cc1 + ClCl ⇌ COOC(Cl)c1ccc(C#N)cc1 + Cl | chlorination of a saturated carbon | -1.342 | -1.318 |
| COOCc1ccc(C#N)cc1 + ClCl ⇌ COOCc1ccc(C#N)cc1Cl + Cl | chlorination of the aromatic ring | -1.236 | -1.214 |
| COOCc1ccc(C#N)cc1 + O[N+](=O)[O-] ⇌ COOCc1ccc(C#N)c([N+](=O)[O-])c1 + O | nitration of the aromatic ring with nitric acid | -1.011 | -0.943 |
| COOCc1ccc(C#N)cc1 + ClCl ⇌ N#Cc1ccc(COOCCl)cc1 + Cl | chlorination of a saturated carbon | -1.341 | -1.297 |
| COOCc1ccc(C(F)(F)F)cc1 + O[N+](=O)[O-] ⇌ COOCc1ccc(C(F)(F)F)c([N+](=O)[O-])c1 + O | nitration of the aromatic ring with nitric acid | -0.958 | -0.883 |
| COOCc1ccc(C(F)(F)F)cc1 + O[N+](=O)[O-] ⇌ COOCc1ccc(C(F)(F)F)cc1[N+](=O)[O-] + O | nitration of the aromatic ring with nitric acid | -1.175 | -1.096 |
| COOCc1ccc(C(F)(F)F)cc1 + C ⇌ COOCc1ccc(C)cc1 + FC(F)F | exchange of groups with methane | 0.227 | 0.116 |
| COOCc1ccc(C(F)(F)F)cc1 + ClCl ⇌ COOCc1ccc(C(F)(F)F)c(Cl)c1 + Cl | chlorination of the aromatic ring | -1.129 | -1.091 |
| COOCc1ccc(C(F)(F)F)cc1 + [H][H] ⇌ CO + OCc1ccc(C(F)(F)F)cc1 | reduction of the peroxide with hydrogen | -2.881 | -3.067 |
| COOCc1ccc(C(F)(F)F)cc1 + ClCl ⇌ FC(F)(F)c1ccc(COOCCl)cc1 + Cl | chlorination of a saturated carbon | -1.335 | -1.301 |
| COOCc1ccc(C(F)(F)F)cc1 + ClCl ⇌ COOC(Cl)c1ccc(C(F)(F)F)cc1 + Cl | chlorination of a saturated carbon | -1.348 | -1.323 |
| COOCc1ccc(C(F)(F)F)cc1 + ClCl ⇌ COOCc1ccc(C(F)(F)F)cc1Cl + Cl | chlorination of the aromatic ring | -1.229 | -1.195 |
| COOCc1ccc(C)cc1 + ClCl ⇌ COOCc1ccc(C)c(Cl)c1 + Cl | chlorination of the aromatic ring | -1.312 | -1.257 |
| COOCc1ccc(C)cc1 + [H][H] ⇌ CO + Cc1ccc(CO)cc1 | reduction of the peroxide with hydrogen | -2.891 | -3.066 |
| COOCc1ccc(C)cc1 + ClCl ⇌ COOC(Cl)c1ccc(C)cc1 + Cl | chlorination of a saturated carbon | -1.378 | -1.356 |
| COOCc1ccc(C)cc1 + O[N+](=O)[O-] ⇌ COOCc1ccc(C)c([N+](=O)[O-])c1 + O | nitration of the aromatic ring with nitric acid | -1.238 | -1.140 |
| COOCc1ccc(C)cc1 + O[N+](=O)[O-] ⇌ COOCc1ccc(C)cc1[N+](=O)[O-] + O | nitration of the aromatic ring with nitric acid | -1.254 | -1.179 |
| COOCc1ccc(C)cc1 + ClCl ⇌ Cc1ccc(COOCCl)cc1 + Cl | chlorination of a saturated carbon | -1.350 | -1.321 |
| COOCc1ccc(C)cc1 + ClCl ⇌ COOCc1ccc(C)cc1Cl + Cl | chlorination of the aromatic ring | -1.280 | -1.247 |
| COOCc1ccc(C)cc1 + C ⇌ COOC + Cc1ccc(C)cc1 | exchange of groups with methane | 0.231 | 0.123 |
| COOCc1ccc(Cl)cc1 + ClCl ⇌ COOCc1ccc(Cl)c(Cl)c1 + Cl | chlorination of the aromatic ring | -1.179 | -1.147 |
| COOCc1ccc(Cl)cc1 + ClCl ⇌ COOC(Cl)c1ccc(Cl)cc1 + Cl | chlorination of a saturated carbon | -1.360 | -1.336 |
| COOCc1ccc(Cl)cc1 + O[N+](=O)[O-] ⇌ COOCc1ccc(Cl)cc1[N+](=O)[O-] + O | nitration of the aromatic ring with nitric acid | -1.184 | -1.109 |
| COOCc1ccc(Cl)cc1 + [H][H] ⇌ CO + OCc1ccc(Cl)cc1 | reduction of the peroxide with hydrogen | -2.865 | -3.044 |
| COOCc1ccc(Cl)cc1 + O[N+](=O)[O-] ⇌ COOCc1ccc(Cl)c([N+](=O)[O-])c1 + O | nitration of the aromatic ring with nitric acid | -1.002 | -0.938 |
| COOCc1ccc(Cl)cc1 + C ⇌ COOC + Cc1ccc(Cl)cc1 | exchange of groups with methane | 0.215 | 0.089 |
| COOCc1ccc(Cl)cc1 + ClCl ⇌ ClCOOCc1ccc(Cl)cc1 + Cl | chlorination of a saturated carbon | -1.342 | -1.312 |
| COOCc1ccc(Cl)cc1 + ClCl ⇌ COOCc1ccc(Cl)cc1Cl + Cl | chlorination of the aromatic ring | -1.241 | -1.209 |
| COOCc1ccc(F)cc1 + ClCl ⇌ COOC(Cl)c1ccc(F)cc1 + Cl | chlorination of a saturated carbon | -1.365 | -1.341 |
| COOCc1ccc(F)cc1 + ClCl ⇌ Fc1ccc(COOCCl)cc1 + Cl | chlorination of a saturated carbon | -1.347 | -1.316 |
| COOCc1ccc(F)cc1 + ClCl ⇌ COOCc1ccc(F)cc1Cl + Cl | chlorination of the aromatic ring | -1.239 | -1.205 |
| COOCc1ccc(F)cc1 + O[N+](=O)[O-] ⇌ COOCc1ccc(F)c([N+](=O)[O-])c1 + O | nitration of the aromatic ring with nitric acid | -0.997 | -0.934 |
| COOCc1ccc(F)cc1 + O[N+](=O)[O-] ⇌ COOCc1ccc(F)cc1[N+](=O)[O-] + O | nitration of the aromatic ring with nitric acid | -1.182 | -1.105 |
| COOCc1ccc(F)cc1 + ClCl ⇌ COOCc1ccc(F)c(Cl)c1 + Cl | chlorination of the aromatic ring | -1.154 | -1.124 |
| COOCc1ccc(F)cc1 + C ⇌ COOC + Cc1ccc(F)cc1 | exchange of groups with methane | 0.225 | 0.102 |
| COOCc1ccc(F)cc1 + [H][H] ⇌ CO + OCc1ccc(F)cc1 | reduction of the peroxide with hydrogen | -2.855 | -3.031 |
| COOCc1ccco1 + [H][H] ⇌ CO + OCc1ccco1 | reduction of the peroxide with hydrogen | -2.901 | -3.069 |
| COOCc1ccco1 + ClCl ⇌ COOC(Cl)c1ccco1 + Cl | chlorination of a saturated carbon | -1.280 | -1.256 |
| COOCc1ccco1 + ClCl ⇌ COOCc1cc(Cl)co1 + Cl | chlorination of the aromatic ring | -1.124 | -1.101 |
| COOCc1ccco1 + O[N+](=O)[O-] ⇌ COOCc1occc1[N+](=O)[O-] + O | nitration of the aromatic ring with nitric acid | -1.141 | -1.077 |
| COOCc1ccco1 + ClCl ⇌ COOCc1ccc(Cl)o1 + Cl | chlorination of the aromatic ring | -1.149 | -1.124 |
| COOCc1ccco1 + ClCl ⇌ ClCOOCc1ccco1 + Cl | chlorination of a saturated carbon | -1.319 | -1.291 |
| COOCc1ccco1 + C ⇌ COOC + Cc1ccco1 | exchange of groups with methane | 0.167 | 0.070 |
| COOCc1ccco1 + O[N+](=O)[O-] ⇌ COOCc1cc([N+](=O)[O-])co1 + O | nitration of the aromatic ring with nitric acid | -1.168 | -1.106 |
| COOCc1cccs1 + O[N+](=O)[O-] ⇌ COOCc1sccc1[N+](=O)[O-] + O | nitration of the aromatic ring with nitric acid | -1.194 | -1.124 |
| COOCc1cccs1 + [H][H] ⇌ CO + OCc1cccs1 | reduction of the peroxide with hydrogen | -2.897 | -3.070 |
| COOCc1cccs1 + C ⇌ COOC + Cc1cccs1 | exchange of groups with methane | 0.217 | 0.105 |
| COOCc1cccs1 + ClCl ⇌ ClCOOCc1cccs1 + Cl | chlorination of a saturated carbon | -1.325 | -1.295 |
| COOCc1cccs1 + O[N+](=O)[O-] ⇌ COOCc1ccc([N+](=O)[O-])s1 + O | nitration of the aromatic ring with nitric acid | -1.137 | -1.075 |
| COOCc1cccs1 + ClCl ⇌ COOCc1sccc1Cl + Cl | chlorination of the aromatic ring | -1.220 | -1.189 |
| COOCc1cccs1 + ClCl ⇌ COOC(Cl)c1cccs1 + Cl | chlorination of a saturated carbon | -1.317 | -1.291 |
| COOCc1cccs1 + ClCl ⇌ COOCc1ccc(Cl)s1 + Cl | chlorination of the aromatic ring | -1.100 | -1.077 |